Computed bond lengths and angles (isolated molecules, atoms numbered as in the SMILES, hydrogens last):

C1C[C@@H]2C[C@H]3CCO[C@@]23C1

bond: length (Å)
- C1-C2: 1.533
- C2-C3: 1.531
- C3-C4: 1.549
- C4-C5: 1.550
- C5-C6: 1.524
- C6-C7: 1.527
- C7-O8: 1.422
- O8-C9: 1.415
- C9-C10: 1.523
- C10-C1: 1.532
- C9-C3: 1.557
- C9-C5: 1.558

angle: value (degrees)
- C2-C1-C10: 103.3
- C1-C2-C3: 103.7
- C2-C3-C4: 118.6
- C2-C3-C9: 105.0
- C4-C3-C9: 89.7
- C3-C4-C5: 90.6
- C4-C5-C6: 115.6
- C4-C5-C9: 89.7
- C6-C5-C9: 103.2
- C5-C6-C7: 102.4
- C6-C7-O8: 104.9
- C7-O8-C9: 106.4
- O8-C9-C10: 111.5
- O8-C9-C3: 116.7

C1C[C@@H]2C[C@H]3CCO[C@]23C1

bond: length (Å)
- C1-C2: 1.587
- C2-C3: 1.518
- C3-C4: 1.583
- C4-C5: 1.572
- C5-C6: 1.514
- C6-C7: 1.593
- C7-O8: 1.461
- O8-C9: 1.457
- C9-C10: 1.529
- C10-C1: 1.588
- C9-C3: 1.540
- C9-C5: 1.522

angle: value (degrees)
- C2-C1-C10: 109.3
- C1-C2-C3: 96.7
- C2-C3-C4: 151.7
- C2-C3-C9: 102.9
- C4-C3-C9: 93.5
- C3-C4-C5: 84.1
- C4-C5-C6: 156.1
- C4-C5-C9: 94.6
- C6-C5-C9: 103.8
- C5-C6-C7: 94.5
- C6-C7-O8: 110.4
- C7-O8-C9: 100.4
- O8-C9-C10: 104.1
- O8-C9-C3: 131.1

C1C[C@@H]2C[C@@H]3CCO[C@@H]3C[C@@H]2CO1

bond: length (Å)
- C1-C2: 1.521
- C2-C3: 1.530
- C3-C4: 1.527
- C4-C5: 1.526
- C5-C6: 1.528
- C6-C7: 1.536
- C7-O8: 1.430
- O8-C9: 1.427
- C9-C10: 1.515
- C10-C11: 1.528
- C11-C12: 1.525
- C12-O13: 1.419
- O13-C1: 1.415
- C11-C3: 1.534
- C9-C5: 1.525

angle: value (degrees)
- C2-C1-O13: 111.4
- C1-C2-C3: 111.5
- C2-C3-C4: 112.2
- C2-C3-C11: 109.1
- C4-C3-C11: 111.2
- C3-C4-C5: 112.7
- C4-C5-C6: 111.6
- C4-C5-C9: 111.4
- C6-C5-C9: 100.1
- C5-C6-C7: 102.5
- C6-C7-O8: 106.8
- C7-O8-C9: 108.6
- O8-C9-C10: 110.4
- O8-C9-C5: 104.0

C1C[C@@H]2C[C@@H]3CCO[C@H]3C[C@H]2CO1

bond: length (Å)
- C1-C2: 1.519
- C2-C3: 1.523
- C3-C4: 1.530
- C4-C5: 1.516
- C5-C6: 1.522
- C6-C7: 1.542
- C7-O8: 1.437
- O8-C9: 1.416
- C9-C10: 1.508
- C10-C11: 1.531
- C11-C12: 1.520
- C12-O13: 1.415
- O13-C1: 1.416
- C11-C3: 1.535
- C9-C5: 1.516

angle: value (degrees)
- C2-C1-O13: 111.6
- C1-C2-C3: 110.2
- C2-C3-C4: 113.4
- C2-C3-C11: 108.9
- C4-C3-C11: 111.9
- C3-C4-C5: 108.3
- C4-C5-C6: 121.1
- C4-C5-C9: 110.7
- C6-C5-C9: 100.2
- C5-C6-C7: 101.7
- C6-C7-O8: 107.2
- C7-O8-C9: 107.0
- O8-C9-C10: 114.0
- O8-C9-C5: 104.2

C1C[C@@H]2C[C@H]3CCO[C@@H]3C[C@@H]2CO1

bond: length (Å)
- C1-C2: 1.518
- C2-C3: 1.530
- C3-C4: 1.536
- C4-C5: 1.516
- C5-C6: 1.522
- C6-C7: 1.542
- C7-O8: 1.437
- O8-C9: 1.417
- C9-C10: 1.506
- C10-C11: 1.535
- C11-C12: 1.523
- C12-O13: 1.415
- O13-C1: 1.416
- C11-C3: 1.543
- C9-C5: 1.514

angle: value (degrees)
- C2-C1-O13: 111.2
- C1-C2-C3: 110.5
- C2-C3-C4: 112.5
- C2-C3-C11: 110.1
- C4-C3-C11: 112.3
- C3-C4-C5: 110.0
- C4-C5-C6: 120.4
- C4-C5-C9: 110.5
- C6-C5-C9: 100.1
- C5-C6-C7: 101.6
- C6-C7-O8: 107.2
- C7-O8-C9: 106.9
- O8-C9-C10: 114.3
- O8-C9-C5: 104.2

C1C[C@@H]2C[C@@H]3CCO[C@@H]3O[C@H]2CCO1

bond: length (Å)
- C1-C2: 1.519
- C2-C3: 1.527
- C3-C4: 1.526
- C4-C5: 1.524
- C5-C6: 1.524
- C6-C7: 1.534
- C7-O8: 1.428
- O8-C9: 1.424
- C9-O10: 1.385
- O10-C11: 1.434
- C11-C12: 1.520
- C12-C13: 1.522
- C13-O14: 1.416
- O14-C1: 1.416
- C11-C3: 1.527
- C9-C5: 1.525

angle: value (degrees)
- C2-C1-O14: 110.5
- C1-C2-C3: 116.6
- C2-C3-C4: 109.1
- C2-C3-C11: 114.4
- C4-C3-C11: 109.1
- C3-C4-C5: 112.9
- C4-C5-C6: 111.9
- C4-C5-C9: 110.3
- C6-C5-C9: 100.5
- C5-C6-C7: 102.0
- C6-C7-O8: 106.6
- C7-O8-C9: 109.4
- O8-C9-O10: 110.5
- O8-C9-C5: 104.8